**Geometry and vibrations of OCC/C=C\[C@@H](O)Oc1ccccc1, C11H14O3 (computed, isolated molecules, Å, at the energy minimum)**

28
OCC/C=C\[C@@H](O)Oc1ccccc1
O 0.24 0.60 -0.24
C 2.18 -0.52 1.67
H -2.39 0.26 -3.97
C -1.15 2.33 -0.96
C 0.99 -0.56 -0.57
C 2.20 -0.59 0.34
C -0.67 1.04 -1.17
O 0.40 -2.79 2.15
H 1.31 -0.48 -1.61
H -0.78 2.89 -0.12
H -2.43 3.88 -1.68
H 0.10 -0.11 1.96
C -1.12 0.29 -2.25
H 1.45 -2.13 3.81
H 1.12 0.27 3.35
O 0.22 -1.73 -0.50
H 3.15 -0.70 -0.16
C -2.04 0.85 -3.13
H -3.23 2.57 -3.63
C 0.96 -0.44 2.54
H -0.79 -0.73 -2.39
H 0.12 -2.00 0.42
C -2.07 2.88 -1.84
H 1.25 -3.10 1.83
H -0.27 -1.75 3.74
C 0.64 -1.80 3.15
H 3.13 -0.57 2.19
C -2.52 2.14 -2.94

Harmonic vibrations (cm^-1): 34, 56, 78, 92, 130, 166, 179, 210, 249, 305, 322, 358, 380, 420, 448, 513, 549, 585, 601, 628, 704, 711, 722, 766, 769, 839, 855, 870, 907, 911, 936, 980, 996, 998, 1014, 1021, 1044, 1056, 1073, 1090, 1103, 1131, 1170, 1196, 1200, 1242, 1264, 1284, 1324, 1346, 1352, 1360, 1395, 1405, 1409, 1437, 1482, 1493, 1502, 1516, 1533, 1637, 1651, 1705, 3039, 3051, 3064, 3115, 3126, 3141, 3180, 3182, 3190, 3202, 3210, 3228, 3644, 3827
Zero-point energy: 147.1 kcal/mol
Entropy at 298.15 K (vibrations below 60 cm^-1 counted as 60): 478.0 J/(mol K)
Rotational constants (GHz): 1.570, 0.339, 0.325